# Bonds broken and formed (calculated, isolated molecules, 298.15 K, bond dissociation enthalpies in kJ/mol, machine-learned potential, ±2 kJ/mol)

O=CC=CCC(F)(F)F + C → CF + O=CC=CCC(F)F; broken F-C in O=CC=CCC(F)(F)F 534, C-H in C 438; formed F-C in CF 461, C-H in O=CC=CCC(F)F 426; ΔH 972 - 887 = 85 kJ/mol